**Conformers, computed (gas phase, atoms numbered as in the SMILES, hydrogens last, ±0.1 kcal/mol)**

CO[C@@H]1O[C@@H](F)[C@@H]2CC[C@@H](B(O)O)C[C@@H]12

conformer: shape, energy above the lowest (kcal/mol)
- 1: C1-O2-C3-O4 -69°; C9-C10-B11-O12 137°; C10-B11-O12-H27 -1°; C10-B11-O13-H28 -179°; C5 on C7 equatorial; B11 on C10 equatorial; C3 on C15 equatorial, 0.00
- 2: C1-O2-C3-O4 -68°; C9-C10-B11-O12 111°; C10-B11-O12-H27 -178°; C10-B11-O13-H28 178°; C5 on C7 equatorial; B11 on C10 equatorial; C3 on C15 equatorial, 2.71
- 3: C1-O2-C3-O4 -69°; C9-C10-B11-O12 -7°; C10-B11-O12-H27 -179°; C10-B11-O13-H28 179°; C5 on C7 equatorial; B11 on C10 equatorial; C3 on C15 equatorial, 2.73
- 4: C1-O2-C3-O4 -68°; C9-C10-B11-O12 11°; C10-B11-O12-H27 179°; C10-B11-O13-H28 -179°; C5 on C7 equatorial; B11 on C10 equatorial; C3 on C15 equatorial, 2.80
- 5: C1-O2-C3-O4 -68°; C9-C10-B11-O12 152°; C10-B11-O12-H27 177°; C10-B11-O13-H28 -178°, 7.60

CO[C@@H]1O[C@@H](F)[C@@H]2CC[C@@H](B(O)O)C[C@H]12

- 1: C1-O2-C3-O4 -66°; C9-C10-B11-O12 21°; C10-B11-O12-H27 178°; C10-B11-O13-H28 3°; C5 on C7 equatorial; B11 on C10 equatorial; C3 on C15 axial, 0.00
- 2: C1-O2-C3-O4 -67°; C9-C10-B11-O12 -35°; C10-B11-O12-H27 -177°; C10-B11-O13-H28 178°; C5 on C7 equatorial; B11 on C10 equatorial; C3 on C15 axial, 2.58
- 3: C1-O2-C3-O4 -67°; C9-C10-B11-O12 -44°; C10-B11-O12-H27 -179°; C10-B11-O13-H28 178°; C5 on C7 equatorial; B11 on C10 equatorial; C3 on C15 axial, 2.59
- 4: C1-O2-C3-O4 -66°; C9-C10-B11-O12 51°; C10-B11-O12-H27 179°; C10-B11-O13-H28 -178°; C5 on C7 equatorial; B11 on C10 equatorial; C3 on C15 axial, 3.11

CO[C@@H]1O[C@@H](F)[C@@H]2CC[C@H](B(O)O)C[C@@H]12

- 1: C1-O2-C3-O4 -68°; C9-C10-B11-O12 33°; C10-B11-O12-H27 177°; C10-B11-O13-H28 4°; C5 on C7 equatorial; B11 on C10 axial; C3 on C15 equatorial, 0.00
- 2: C1-O2-C3-O4 -69°; C9-C10-B11-O12 -161°; C10-B11-O12-H27 -179°; C10-B11-O13-H28 177°; C5 on C7 equatorial; B11 on C10 axial; C3 on C15 equatorial, 2.83
- 3: C1-O2-C3-O4 -68°; C9-C10-B11-O12 175°; C10-B11-O12-H27 -2°; C10-B11-O13-H28 1°, 7.69
- 4: C1-O2-C3-O4 -69°; C9-C10-B11-O12 23°; C10-B11-O12-H27 -3°; C10-B11-O13-H28 3°, 7.74
- 5: C1-O2-C3-O4 -69°; C9-C10-B11-O12 71°; C10-B11-O12-H27 -178°; C10-B11-O13-H28 178°, 7.77

CO[C@@H]1O[C@@H](F)[C@H]2CC[C@H](B(O)O)C[C@H]12

- 1: C1-O2-C3-O4 -66°; C9-C10-B11-O12 12°; C10-B11-O12-H27 -1°; C10-B11-O13-H28 -179°; C5 on C7 equatorial; B11 on C10 equatorial; C3 on C15 equatorial, 0.00
- 2: C1-O2-C3-O4 -66°; C9-C10-B11-O12 -173°; C10-B11-O12-H27 -179°; C10-B11-O13-H28 179°; C5 on C7 equatorial; B11 on C10 equatorial; C3 on C15 equatorial, 2.76
- 3: C1-O2-C3-O4 -65°; C9-C10-B11-O12 -6°; C10-B11-O12-H27 -179°; C10-B11-O13-H28 179°; C5 on C7 equatorial; B11 on C10 equatorial; C3 on C15 equatorial, 2.80
- 4: C1-O2-C3-O4 -65°; C9-C10-B11-O12 51°; C10-B11-O12-H27 179°; C10-B11-O13-H28 -180°; C5 on C7 equatorial; B11 on C10 equatorial; C3 on C15 equatorial, 2.85

C#C[C@@H]1Cc2nc(C#C[C@H]3CCNC3)nc(C(C)(C)C)c2C1

- 1: N15-C16-C17-C18 -132°, 0.00
- 2: N15-C16-C17-C18 108°, 0.50
- 3: N15-C16-C17-C18 -10°, 0.50
- 4: N15-C16-C17-C18 109°, 0.50

COC(=O)[C@@H]1[C@@H](C(F)F)C[C@@H](Cl)C[C@@H]1S(N)(=O)=O

- 1: C1-O2-C3-O4 3°; O2-C3-C5-C6 -158°; C5-C6-C7-F8 58°; C13-C14-S15-N16 169°; C14-S15-N16-H31 107°; C3 on C5 equatorial; C7 on C6 equatorial; Cl12 on C11 equatorial; S15 on C14 axial, 0.00
- 2: C1-O2-C3-O4 7°; O2-C3-C5-C6 -170°; C5-C6-C7-F8 57°; C13-C14-S15-N16 58°; C14-S15-N16-H31 116°; C3 on C5 equatorial; C7 on C6 equatorial; Cl12 on C11 equatorial; S15 on C14 axial, 0.67
- 3: C1-O2-C3-O4 7°; O2-C3-C5-C6 -135°; C5-C6-C7-F8 -61°; C13-C14-S15-N16 -176°; C14-S15-N16-H31 -131°; C3 on C5 axial; C7 on C6 axial; Cl12 on C11 axial; S15 on C14 equatorial, 0.75
- 4: C1-O2-C3-O4 -6°; O2-C3-C5-C6 51°; C5-C6-C7-F8 -62°; C13-C14-S15-N16 -173°; C14-S15-N16-H31 93°; C3 on C5 axial; C7 on C6 axial; Cl12 on C11 axial; S15 on C14 equatorial, 1.68
- 5: C1-O2-C3-O4 -7°; O2-C3-C5-C6 20°; C5-C6-C7-F8 59°; C13-C14-S15-N16 59°; C14-S15-N16-H31 113°; C3 on C5 equatorial; C7 on C6 equatorial; Cl12 on C11 equatorial; S15 on C14 axial, 1.72